**Vibrations (calculated, isolated molecules, harmonic)**

CSN1CCO[C@H](C#N)C1, C6H10N2OS

Vibrational wavenumbers, cm⁻¹: 72, 79, 123, 154, 175, 240, 261, 317, 322, 371, 405, 438, 545, 591, 672, 705, 754, 840, 881, 940, 960, 963, 982, 1018, 1059, 1107, 1132, 1167, 1210, 1250, 1300, 1316, 1336, 1344, 1360, 1377, 1404, 1420, 1469, 1487, 1488, 1497, 1506, 2289, 2975, 2980, 3037, 3043, 3098, 3110, 3114, 3133, 3134, 3137
Zero-point energy: 4.407 eV
Entropy at 298.15 K (vibrations below 60 cm^-1 counted as 60): 416.1 J/(mol K)
Rotational constants (GHz): 2.087, 0.772, 0.681

CS(=O)(=O)[C@H]1N[C@@H]1CF, C4H8FNO2S

Vibrational wavenumbers, cm⁻¹: 53, 84, 112, 175, 196, 235, 306, 316, 389, 400, 476, 516, 548, 756, 798, 840, 912, 974, 980, 1007, 1023, 1062, 1072, 1145, 1168, 1182, 1230, 1278, 1288, 1316, 1356, 1383, 1395, 1459, 1461, 1486, 1523, 3063, 3072, 3130, 3166, 3168, 3178, 3180, 3482
Zero-point energy: 3.554 eV
Entropy at 298.15 K (vibrations below 60 cm^-1 counted as 60): 404.6 J/(mol K)
Rotational constants (GHz): 2.597, 0.887, 0.782